Geometry, calculated (gas phase, Å, at the energy minimum)

30
C12H16N2
N 2.264 -0.452 -0.266
C -0.067 1.581 1.781
H -2.106 -0.697 0.251
C 0.300 -3.575 -2.255
H -2.180 1.186 1.833
H 0.893 -3.207 -3.106
H 2.066 1.711 1.561
H -1.547 3.902 1.496
H -1.897 -1.084 -1.948
H 3.225 -0.209 -0.128
N -0.408 -2.513 -1.573
C -0.583 4.034 1.987
H -2.120 -2.639 -2.759
H 0.148 4.289 1.221
C 0.032 -0.548 -0.046
C -1.235 0.887 1.398
H 0.786 2.910 3.215
H -0.663 4.872 2.678
C 1.196 0.136 0.357
C -1.200 -0.165 0.503
C 0.447 -1.580 -0.960
C -0.172 2.755 2.716
H 2.504 -2.084 -1.634
C 1.812 -1.488 -1.066
H -0.903 2.532 3.496
H 0.965 -4.081 -1.558
H -0.911 -1.483 -3.363
C -1.384 -1.893 -2.460
H -0.422 -4.296 -2.634
C 1.160 1.199 1.263
SMILES: CCc1ccc2c(N(C)C)c[nH]c2c1

17
C4H9NO2S
S 2.875 -0.431 -1.631
H 3.055 -1.744 -1.812
H -1.681 2.445 0.267
H -2.948 1.777 1.317
C -1.878 1.848 1.156
H 1.702 -0.622 0.963
H -1.392 2.335 1.997
H -0.435 -1.573 -0.762
O -1.965 -0.529 0.794
C 1.064 -0.495 -1.636
H 0.721 -0.891 -2.587
C 0.658 -0.810 0.739
H 0.220 -1.509 1.444
C -1.312 0.474 0.953
O 0.030 0.492 0.949
N 0.525 -1.321 -0.576
H 0.761 0.555 -1.573
SMILES: CC(=O)OCNCS

38
C13H20N2O2Si
C -2.060 -2.034 -3.147
Si -1.590 -0.693 -1.932
H -2.371 -1.753 1.765
H -0.347 -0.185 3.429
O 5.405 -0.750 1.229
C -1.998 -1.411 -0.266
C -1.955 -1.060 1.041
H -1.891 -1.710 -4.174
O 5.661 1.399 1.133
N 4.970 0.391 1.163
H 0.375 -0.098 -3.277
N -1.489 0.074 1.660
H -1.040 1.082 -0.081
C 2.705 -0.564 1.132
C -2.618 0.825 -2.328
C 3.513 0.562 1.118
H 1.187 2.990 1.008
H 0.556 0.602 -1.674
H -3.114 -2.300 -3.049
H -2.395 1.678 -1.686
H 3.155 -1.543 1.170
H -0.980 2.056 1.370
H -2.065 -0.608 3.539
H -3.680 0.603 -2.221
H 0.862 -1.113 -1.920
C 1.613 1.996 1.036
C 0.772 0.885 1.040
H 3.660 2.693 1.068
C 0.218 -0.283 -2.212
H -2.441 1.138 -3.360
H -1.577 1.087 3.478
C -1.355 0.088 3.101
C 2.993 1.846 1.070
H -1.471 -2.938 -2.980
C 1.329 -0.393 1.091
H -2.486 -2.377 -0.382
C -0.728 1.074 0.961
H 0.679 -1.257 1.086
SMILES: CN(/C=C\[Si](C)(C)C)Cc1ccc([N+](=O)[O-])cc1

36
C12H20N4
H -0.650 1.101 1.628
H 1.096 1.105 1.405
C 1.199 -0.655 -0.739
C -1.274 -1.894 0.744
H 1.137 -0.646 -1.827
H -3.109 1.852 -1.423
H -0.544 -2.661 0.478
N 3.281 0.749 -1.007
H -0.599 2.209 -0.289
C -2.561 0.928 -1.617
H -1.754 -0.758 2.515
H -1.193 -1.274 -1.287
C 2.523 -0.111 -0.344
H 1.147 -1.693 -0.414
C -0.194 1.442 -0.955
H -3.111 0.395 -2.394
C 4.338 0.927 -0.167
H -0.784 0.462 -2.771
H 0.780 1.802 -1.291
H 5.169 1.571 -0.394
N 0.334 -0.708 2.130
C -0.950 -1.413 2.148
H -0.879 -2.263 2.825
C -1.151 1.263 -2.125
H -3.403 -0.556 -0.273
H -1.175 2.162 -2.739
C -1.255 -0.780 -0.311
C -2.517 0.078 -0.335
H -2.253 -2.377 0.738
N 3.118 -0.425 0.819
H 0.568 -0.429 3.074
H 2.724 -0.982 1.560
H -2.541 0.725 0.544
C 0.202 0.488 1.302
N 4.286 0.241 0.960
C -0.007 0.127 -0.170
SMILES: c1n[nH]c(C[C@@]23CCCC[C@@H]2CCNC3)n1

36
C12H20N4
H -0.009 1.392 -3.109
H -0.243 0.434 2.837
H -1.667 0.383 -1.649
C 0.724 -0.873 0.524
H -1.865 -0.580 1.299
C -0.911 1.093 2.277
H 1.388 3.116 0.638
N -0.206 -4.293 -0.296
C -0.311 0.146 -0.012
H 1.002 -0.623 1.545
H -0.302 -0.985 -3.143
H 0.223 2.843 2.844
H 2.242 0.781 -1.152
N 0.116 -0.575 -2.317
H 0.714 -2.835 -1.446
H -0.899 3.105 1.521
H 1.720 1.548 1.345
C 1.373 1.358 -1.473
C 0.365 1.494 -0.335
C -0.639 -4.138 0.942
H 1.485 0.511 -3.459
C 0.927 2.164 0.912
N -0.397 -2.917 1.494
C -0.182 2.391 1.937
H -1.141 -4.932 1.465
H 1.627 -0.835 -0.081
H 1.740 2.348 -1.753
H -0.443 2.142 -0.704
H -1.754 1.299 2.938
N 0.357 -3.088 -0.540
C -0.929 -0.361 -1.315
C 0.231 -2.275 0.522
C -1.414 0.376 1.026
H -1.461 -1.299 -1.149
C 0.737 0.700 -2.690
H -2.197 0.984 0.559
SMILES: c1n[nH]c(C[C@@]23CCCC[C@H]2CCNC3)n1

26
C12H11NO2
C 0.586 1.248 -2.259
C 0.655 -1.130 -0.244
H -0.053 3.277 -2.271
H -2.391 1.721 0.933
C -1.288 2.115 -1.007
C 0.126 -0.208 -2.432
H 2.394 0.042 0.203
O 1.762 1.509 -2.186
C -0.823 -1.523 1.632
O -0.851 -0.432 -3.108
H 0.657 -2.229 -2.108
C 0.944 -1.253 -1.722
C 1.188 -0.247 1.946
H -1.228 -0.790 4.076
H -1.187 -2.225 -0.353
C -0.511 -1.676 0.290
C -0.513 2.293 -2.233
H -1.726 -1.967 2.032
N -0.254 -0.699 3.842
C -1.868 1.900 0.027
H 0.159 0.101 4.291
C 0.025 -0.804 2.478
H 2.001 -1.073 -1.916
C 1.494 -0.407 0.601
H 1.857 0.309 2.589
H -1.156 2.149 -3.101
SMILES: C#CCC(=O)C(=O)Cc1ccc(N)cc1